Calculated vibrations (isolated molecules, harmonic)

**CC(=O)Nc1ccc(N(C)C(=O)[C@H]2CCC[C@@H]2O)cc1B(O)O, C15H21BN2O5**

Harmonic vibrations (cm^-1): 14, 17, 22, 26, 26, 41, 66, 67, 100, 115, 129, 137, 171, 178, 200, 208, 212, 243, 264, 281, 308, 315, 327, 362, 390, 411, 416, 428, 459, 493, 496, 532, 543, 553, 556, 584, 604, 618, 635, 668, 690, 704, 711, 742, 765, 781, 826, 855, 870, 892, 895, 933, 938, 952, 976, 990, 995, 1000, 1027, 1046, 1057, 1059, 1073, 1092, 1108, 1119, 1147, 1150, 1158, 1169, 1171, 1204, 1229, 1254, 1267, 1281, 1288, 1304, 1310, 1321, 1324, 1338, 1346, 1350, 1372, 1387, 1400, 1407, 1424, 1436, 1460, 1476, 1481, 1490, 1496, 1498, 1515, 1517, 1521, 1533, 1580, 1642, 1663, 1718, 1759, 3016, 3028, 3040, 3056, 3057, 3064, 3098, 3100, 3113, 3122, 3137, 3143, 3146, 3149, 3160, 3220, 3257, 3591, 3846, 3850, 3899
Zero-point energy: 227.0 kcal/mol
Entropy at 298.15 K (vibrations below 60 cm^-1 counted as 60): 677.7 J/(mol K)
Rotational constants (GHz): 0.529, 0.108, 0.097

**CS(=O)(=O)[C@H]1O[C@H]1C1CC1, C6H10O3S**

Harmonic vibrations (cm^-1): 34, 61, 136, 151, 195, 226, 248, 274, 330, 392, 426, 470, 519, 590, 704, 771, 778, 840, 848, 870, 920, 937, 972, 979, 1000, 1056, 1079, 1088, 1139, 1150, 1187, 1205, 1218, 1226, 1279, 1338, 1351, 1363, 1393, 1460, 1464, 1477, 1497, 1529, 3061, 3107, 3130, 3147, 3152, 3168, 3176, 3236, 3237, 3251
Zero-point energy: 99.8 kcal/mol
Entropy at 298.15 K (vibrations below 60 cm^-1 counted as 60): 419.8 J/(mol K)
Rotational constants (GHz): 2.426, 0.741, 0.678